## Reaction thermochemistry, calculated (isolated molecules, 298.15 K, from a machine-learned potential, ±2 kJ/mol)

reaction: type; heat of reaction (kJ/mol)
CCCCC(C)C(C)=O + water, O = CCCCC(C)C(C)(O)O: hydration of the carbonyl group; -17.8
CCCCC(C)C(C)=O + methane, C = acetaldehyde, CC=O + CCCCC(C)C: exchange of groups with methane; 39.7
Nc1cc[nH]c1NO + nitric acid, O[N+](=O)[O-] = Nc1c([N+](=O)[O-])c[nH]c1NO + water, O: nitration of the aromatic ring with nitric acid; -130.0
Nc1cc[nH]c1NO + nitric acid, O[N+](=O)[O-] = Nc1cc([N+](=O)[O-])[nH]c1NO + water, O: nitration of the aromatic ring with nitric acid; -131.5
C#CCOC=C + chlorine, ClCl = C#CC(Cl)OC=C + hydrogen chloride, Cl: chlorination of a saturated carbon; -115.0
C#CCOC=C + hydrogen bromide, Br = C#CCOCCBr: addition of hydrogen bromide to the C=C bond; -55.7
ONCN(O)C1CC1 + hydrogen, [H][H] = CC(C)N(O)CNO: opening of the three-membered ring with hydrogen; -151.4
ONCN(O)C1CC1 + chlorine, ClCl = ONCN(O)C1(Cl)CC1 + hydrogen chloride, Cl: chlorination of a saturated carbon; -126.2
NCNCBr + chlorine, ClCl = NC(Cl)NCBr + hydrogen chloride, Cl: chlorination of a saturated carbon; -147.0
NCNCBr + hydrogen chloride, Cl = NCNCCl + hydrogen bromide, Br: exchange of bromine for chlorine; 11.2
CCCSCCC + hydrogen peroxide, OO = CCCS(=O)CCC + water, O: oxidation of the sulfur atom with hydrogen peroxide; -221.8
CCCSCCC + chlorine, ClCl = CCCSC(Cl)CC + hydrogen chloride, Cl: chlorination of a saturated carbon; -129.3
C=CCCN + hydrogen chloride, Cl = NCCCCCl: addition of hydrogen chloride to the C=C bond; -60.6
C=CCCN + methane, C = 1-butene, C=CCC + methylamine, CN: exchange of groups with methane; 21.6
C=CC=C(Br)C=O + 1,3-butadiene, C=CC=C = O=CC(Br)=CC1CC=CCC1: Diels-Alder reaction with 1,3-butadiene; -151.3
C=CC=C(Br)C=O + methane, C = C=CC=C(C)Br + formaldehyde, C=O: exchange of groups with methane; 42.3
C#CC1CCCC(O)O1 + hydrogen, [H][H] = C=CC1CCCC(O)O1: hydrogenation of the C#C bond to C=C; -179.4
C#CC1CCCC(O)O1 = C#CC1CCC=CO1 + water, O: loss of water; 59.7
O=C(O)C1CCCCS1 + chlorine, ClCl = O=C(O)C1CC(Cl)CCS1 + hydrogen chloride, Cl: chlorination of a saturated carbon; -132.6
O=C(O)C1CCCCS1 + chlorine, ClCl = O=C(O)C1SCCCC1Cl + hydrogen chloride, Cl: chlorination of a saturated carbon; -133.9
NCNC(=O)C(N)CO = C=C(N)C(=O)NCN + water, O: loss of water; 23.6
NCNC(=O)C(N)CO + water, O = NC(CO)C(=O)O + NCN: hydrolysis of the C(=O)-N bond; 37.8
CCC1OC1C(F)F + chlorine, ClCl = CC(Cl)C1OC1C(F)F + hydrogen chloride, Cl: chlorination of a saturated carbon; -124.3
CCC1OC1C(F)F + methane, C = ethane, CC + CC1OC1C(F)F: exchange of groups with methane; 11.4